Reaction enthalpies from bond strengths, computed (gas phase, 298.15 K, bond dissociation enthalpies in kJ/mol, machine-learned potential, ±2 kJ/mol)

C#CN1CCC(C#N)C1 + hydrogen peroxide (OO) → N#CC1CCN(O)C1 + hydroxyacetylene (C#CO): ΔH -91.5 kJ/mol
  broken: N-C in C#CN1CCC(C#N)C1 464.6, O-O in hydrogen peroxide (OO) 209.5
  formed: N-O in N#CC1CCN(O)C1 253.3, C-O in hydroxyacetylene (C#CO) 512.3

CC(C)(C)NCC(=O)O + water (O) → CC(C)(C)NCO + formic acid (O=CO): ΔH 63.0 kJ/mol
  broken: C-C in CC(C)(C)NCC(=O)O 356.2, O-H in water (O) 496.4
  formed: C-O in CC(C)(C)NCO 378.0, C-H in formic acid (O=CO) 411.6

CC(=O)C=CC1CC1 + ammonia (N) → NC(=O)C=CC1CC1 + methane (C): ΔH -47.0 kJ/mol
  broken: C-C in CC(=O)C=CC1CC1 350.2, N-H in ammonia (N) 448.6
  formed: C-N in NC(=O)C=CC1CC1 407.8, C-H in methane (C) 438.0

CC(Cl)Cl + hydrogen fluoride (F) → CC(F)Cl + hydrogen chloride (Cl): ΔH 3.2 kJ/mol
  broken: C-Cl in CC(Cl)Cl 333.1, F-H in hydrogen fluoride (F) 570.3
  formed: C-F in CC(F)Cl 469.1, Cl-H in hydrogen chloride (Cl) 431.1

O=CCSCC(=O)O + hydrogen bromide (Br) → O=CBr + CSCC(=O)O: ΔH 6.7 kJ/mol
  broken: C-C in O=CCSCC(=O)O 321.6, Br-H in hydrogen bromide (Br) 364.7
  formed: C-Br in O=CBr 283.1, C-H in CSCC(=O)O 396.5

COC=CC=O + hydrogen ([H][H]) → formaldehyde (C=O) + methyl vinyl ether (C=COC): ΔH 17.2 kJ/mol
  broken: C-C in COC=CC=O 422.8, H-H in hydrogen ([H][H]) 435.4
  formed: C-H in formaldehyde (C=O) 368.5, C-H in methyl vinyl ether (C=COC) 472.5